Calculated forces (±0.009 eV/Å), one bond to hydrogen stretched or pressed. Atoms in the order of the SMILES, hydrogens last

| molecule | bond | relaxed length (Å) | length (Å) | force on H, away from its neighbour (eV/Å) | energy above the relaxed shape (eV) |
| --- | --- | --- | --- | --- | --- |
| CC(C)/C=C\C=C\c1ccc(C(F)(F)F)cc1 | C5–H26 | 1.084 | 1.409 | -4.623 | 1.015 |
| CS[C@@H]1CC[C@@H]1Oc1ccccc1 | C1–H15 | 1.089 | 1.415 | -4.550 | 1.006 |